# Calculated enthalpies of isomers (isolated molecules, 298.15 K)

## C17H20N4OS (±1.4 kJ/mol)

| isomer | enthalpy above the lowest of these (kJ/mol) |
| --- | --- |
| C[C@@H]1Cc2c(OC[C@@H]3CCCS3)cnc(/C=N/c3ncc[nH]3)c21 | 0 |
| C[C@@H]1Cc2c(OC[C@H]3CCCS3)cnc(/C=N/c3ncc[nH]3)c21 | 0 |
| C[C@@H]1Cc2c(OC[C@H]3CCCS3)cnc(/C=N\c3ncc[nH]3)c21 | 26 |
| C[C@@H]1Cc2c(OC[C@@H]3CCCS3)cnc(/C=N\c3ncc[nH]3)c21 | 33 |

## C3H5ClO2 (±0.7 kJ/mol)

| isomer | enthalpy above the lowest of these (kJ/mol) |
| --- | --- |
| O[C@@H](Cl)[C@@H]1CO1 | 0 |
| O[C@@H](Cl)[C@H]1CO1 | 9 |

## C11H20N4O4 (±1.2 kJ/mol)

| isomer | enthalpy above the lowest of these (kJ/mol) |
| --- | --- |
| C=CN[C@@]1(C(=O)OC)CO[C@@H]2CN[C@@](C)(NO)N[C@@H]21 | 0 |
| C=CN[C@@]1(C(=O)OC)CO[C@@H]2CN[C@](C)(NO)N[C@H]21 | 5 |
| C=CN[C@@]1(C(=O)OC)CO[C@@H]2CN[C@](C)(NO)N[C@@H]21 | 8 |
| C=CN[C@@]1(C(=O)OC)CO[C@@H]2CN[C@@](C)(NO)N[C@H]21 | 8 |